Conformers, calculated (gas phase, atoms numbered as in the SMILES, hydrogens last, ±0.1 kcal/mol):

CS[C@@H](O)C(=O)OCS

conformer: shape, relative energy (kcal/mol)
1: C1-S2-C3-O4 -61°; S2-C3-O4-H14 101°; S2-C3-C5-O6 -102°; C3-C5-O7-C8 -170°; C5-O7-C8-S9 76°; hydrogen bond O4-H···O6 2.10 Å, 0.00
2: C1-S2-C3-O4 -56°; S2-C3-O4-H14 100°; S2-C3-C5-O6 -101°; C3-C5-O7-C8 -178°; C5-O7-C8-S9 -79°; hydrogen bond O4-H···O6 2.12 Å, 0.02
3: C1-S2-C3-O4 62°; S2-C3-O4-H14 83°; S2-C3-C5-O6 -99°; C3-C5-O7-C8 -176°; C5-O7-C8-S9 77°, 0.54
4: C1-S2-C3-O4 -54°; S2-C3-O4-H14 99°; S2-C3-C5-O6 -99°; C3-C5-O7-C8 -175°; C5-O7-C8-S9 -176°; hydrogen bond O4-H···O6 2.12 Å, 1.97
5: C1-S2-C3-O4 69°; S2-C3-O4-H14 60°; S2-C3-C5-O6 97°; C3-C5-O7-C8 177°; C5-O7-C8-S9 -77°, 2.00

17
CS[C@@H](O)C(=O)OCS conformer 1, 0.00 kcal/mol
C 1.6777 0.4926 1.5723
S 1.5592 1.4934 0.0785
C 1.2121 0.1849 -1.1405
O 2.2139 -0.7756 -1.2461
C -0.0895 -0.4828 -0.7598
O -0.1250 -1.5538 -0.2048
O -1.1607 0.2501 -1.0728
C -2.3999 -0.2302 -0.5436
S -2.5943 0.1154 1.2097
H 1.9848 1.1724 2.3631
H 0.7208 0.0466 1.8338
H 2.4385 -0.2744 1.4517
H 1.1016 0.7164 -2.0837
H 1.9099 -1.5396 -0.7392
H -2.4633 -1.3082 -0.6589
H -3.1674 0.2671 -1.1228
H -2.8184 1.4257 1.0630

17
CS[C@@H](O)C(=O)OCS conformer 2, 0.02 kcal/mol
C 2.2482 -1.3859 -0.0329
S 0.7249 -2.1780 -0.5777
C -0.4552 -1.3527 0.5417
O -0.1422 -1.4906 1.8906
C -0.5138 0.1143 0.1800
O 0.0817 0.9573 0.8109
O -1.2561 0.3536 -0.8974
C -1.2991 1.7252 -1.3142
S -2.4096 2.7457 -0.3414
H 2.3997 -1.5578 1.0295
H 3.0505 -1.8659 -0.5870
H 2.2510 -0.3201 -0.2483
H -1.4113 -1.8266 0.3294
H 0.2877 -0.6675 2.1555
H -1.6909 1.6990 -2.3244
H -0.2959 2.1381 -1.2997
H -1.5694 2.9119 0.6852

17
CS[C@@H](O)C(=O)OCS conformer 3, 0.54 kcal/mol
C 1.1049 2.8710 0.9081
S 0.9452 1.4925 -0.2408
C -0.3743 0.6123 0.6577
O -1.5561 1.3406 0.7701
C -0.6249 -0.6740 -0.1023
O -1.5364 -0.7933 -0.8826
O 0.2705 -1.6200 0.1781
C 0.1281 -2.8280 -0.5849
S 0.7507 -2.7000 -2.2626
H 0.1417 3.3536 1.0448
H 1.4998 2.5316 1.8630
H 1.8033 3.5732 0.4606
H -0.0162 0.3949 1.6620
H -2.0383 1.2115 -0.0561
H -0.9138 -3.1300 -0.5895
H 0.7408 -3.5582 -0.0695
H -0.3250 -2.0776 -2.7559

17
CS[C@@H](O)C(=O)OCS conformer 4, 1.97 kcal/mol
C -0.9493 -2.4268 0.1617
S 0.4027 -1.9490 -0.9289
C -0.2355 -0.3392 -1.5056
O -1.5128 -0.4033 -2.0536
C -0.2340 0.6170 -0.3340
O -1.2332 0.8562 0.3032
O 0.9697 1.1280 -0.0840
C 1.0316 1.9540 1.0931
S 2.6605 2.6652 1.2437
H -0.7003 -3.4187 0.5299
H -1.0513 -1.7461 1.0033
H -1.8794 -2.4792 -0.3976
H 0.4800 -0.0139 -2.2579
H -2.1187 -0.1130 -1.3595
H 0.7722 1.3547 1.9604
H 0.3237 2.7737 1.0006
H 3.2742 1.5403 1.6254

CS[C@@H](O)C(=O)OCS(C)(=O)=O

1: C1-S2-C3-O4 -64°; S2-C3-O4-H17 103°; S2-C3-C5-O6 -107°; C3-C5-O7-C8 -180°; C5-O7-C8-S9 75°; hydrogen bond O4-H···O6 2.11 Å, 0.00
2: C1-S2-C3-O4 62°; S2-C3-O4-H17 84°; S2-C3-C5-O6 -106°; C3-C5-O7-C8 -168°; C5-O7-C8-S9 94°, 0.22
3: C1-S2-C3-O4 -54°; S2-C3-O4-H17 100°; S2-C3-C5-O6 -100°; C3-C5-O7-C8 -173°; C5-O7-C8-S9 166°; hydrogen bond O4-H···O6 2.15 Å, 0.64
4: C1-S2-C3-O4 58°; S2-C3-O4-H17 90°; S2-C3-C5-O6 -106°; C3-C5-O7-C8 177°; C5-O7-C8-S9 -102°; hydrogen bond O4-H···O6 2.18 Å, 1.03
5: C1-S2-C3-O4 60°; S2-C3-O4-H17 85°; S2-C3-C5-O6 -105°; C3-C5-O7-C8 -176°; C5-O7-C8-S9 173°, 1.06

CSCOC(=O)[C@@H](C)O

1: C1-S2-C3-O4 -77°; S2-C3-O4-C5 99°; C3-O4-C5-O6 2°; O4-C5-C7-C8 63°; C5-C7-O9-H19 -2°; hydrogen bond O9-H···O6 2.05 Å, 0.00
2: C1-S2-C3-O4 70°; S2-C3-O4-C5 173°; C3-O4-C5-O6 0°; O4-C5-C7-C8 61°; C5-C7-O9-H19 -1°; hydrogen bond O9-H···O6 2.05 Å, 0.75
3: C1-S2-C3-O4 71°; S2-C3-O4-C5 -180°; C3-O4-C5-O6 0°; O4-C5-C7-C8 64°; C5-C7-O9-H19 -5°; hydrogen bond O9-H···O6 2.06 Å, 0.75
4: C1-S2-C3-O4 -70°; S2-C3-O4-C5 176°; C3-O4-C5-O6 1°; O4-C5-C7-C8 57°; C5-C7-O9-H19 5°; hydrogen bond O9-H···O6 2.05 Å, 0.75

19
CSCOC(=O)[C@@H](C)O conformer 1, 0.00 kcal/mol
C -1.0816 0.6822 2.4060
S 0.3809 -0.3007 2.7884
C 1.4946 0.2477 1.5075
O 1.2177 -0.3352 0.2202
C 0.5260 0.4141 -0.6421
O 0.1476 1.5420 -0.4345
C 0.2528 -0.3224 -1.9360
C -0.6160 -1.5454 -1.6867
O -0.3716 0.5508 -2.8431
H -0.8321 1.7382 2.3560
H -1.7811 0.5115 3.2205
H -1.5372 0.3656 1.4723
H 1.4828 1.3302 1.4192
H 2.4826 -0.1084 1.7806
H 1.2191 -0.6385 -2.3387
H -1.5612 -1.2457 -1.2358
H -0.1130 -2.2529 -1.0312
H -0.8274 -2.0242 -2.6397
H -0.4830 1.3912 -2.3829

19
CSCOC(=O)[C@@H](C)O conformer 2, 0.75 kcal/mol
C 0.3293 -2.7002 -1.9627
S 0.9235 -1.1287 -2.6119
C -0.2235 -0.0394 -1.8060
O 0.0490 -0.0069 -0.3895
C -0.6664 0.8898 0.2948
O -1.4799 1.6323 -0.1994
C -0.3426 0.8779 1.7738
C 1.1206 1.2090 2.0200
O -1.1767 1.7948 2.4354
H 0.4424 -2.7354 -0.8829
H -0.7102 -2.8608 -2.2405
H 0.9419 -3.4774 -2.4121
H -0.0961 0.9557 -2.2253
H -1.2519 -0.3628 -1.9551
H -0.5512 -0.1331 2.1373
H 1.7681 0.4639 1.5632
H 1.2993 1.2313 3.0921
H 1.3561 2.1901 1.6107
H -1.7318 2.2001 1.7581

19
CSCOC(=O)[C@@H](C)O conformer 3, 0.75 kcal/mol
C 2.5859 -0.1864 2.1502
S 2.3146 -1.6067 1.0761
C 0.5531 -1.4799 0.8931
O 0.2307 -0.3353 0.0753
C -1.0760 -0.1419 -0.1216
O -1.9454 -0.8449 0.3342
C -1.3538 1.0598 -0.9992
C -0.7929 0.8478 -2.3973
O -2.7400 1.2865 -1.0455
H 2.0233 -0.2949 3.0748
H 2.3090 0.7344 1.6444
H 3.6477 -0.1625 2.3805
H 0.1964 -2.3853 0.4076
H 0.0606 -1.3716 1.8571
H -0.8630 1.9207 -0.5372
H 0.2882 0.7294 -2.3682
H -1.2409 -0.0370 -2.8475
H -1.0438 1.7099 -3.0101
H -3.1537 0.5580 -0.5667

19
CSCOC(=O)[C@@H](C)O conformer 4, 0.75 kcal/mol
C 2.4128 -1.4354 1.3460
S 1.1909 -1.0738 2.6195
C -0.2638 -1.0687 1.6010
O -0.2537 0.0941 0.7459
C -1.2684 0.1551 -0.1204
O -2.1496 -0.6670 -0.1960
C -1.2033 1.3842 -1.0033
C 0.1084 1.4580 -1.7663
O -2.2867 1.3652 -1.8979
H 2.1973 -2.3902 0.8711
H 2.4365 -0.6415 0.6044
H 3.3792 -1.4924 1.8396
H -1.1355 -1.0350 2.2506
H -0.3142 -1.9592 0.9781
H -1.2843 2.2517 -0.3397
H 0.2465 0.5594 -2.3657
H 0.0766 2.3153 -2.4340
H 0.9464 1.5695 -1.0822
H -2.8350 0.6108 -1.6505

CSCOC(=O)[C@@H](O)C#N

1: C1-S2-C3-O4 -66°; S2-C3-O4-C5 -78°; C3-O4-C5-O6 -10°; O4-C5-C7-O8 173°; C5-C7-O8-H17 14°; hydrogen bond O8-H···O6 2.08 Å, 0.00
2: C1-S2-C3-O4 69°; S2-C3-O4-C5 -178°; C3-O4-C5-O6 -4°; O4-C5-C7-O8 173°; C5-C7-O8-H17 13°; hydrogen bond O8-H···O6 2.08 Å, 1.14
3: C1-S2-C3-O4 -71°; S2-C3-O4-C5 180°; C3-O4-C5-O6 -2°; O4-C5-C7-O8 169°; C5-C7-O8-H17 18°; hydrogen bond O8-H···O6 2.09 Å, 1.97
4: C1-S2-C3-O4 -72°; S2-C3-O4-C5 179°; C3-O4-C5-O6 1°; O4-C5-C7-O8 -41°; C5-C7-O8-H17 48°, 3.58
5: C1-S2-C3-O4 73°; S2-C3-O4-C5 -172°; C3-O4-C5-O6 0°; O4-C5-C7-O8 -32°; C5-C7-O8-H17 50°, 3.95

17
CSCOC(=O)[C@@H](O)C#N conformer 1, 0.00 kcal/mol
C 2.0266 -0.2997 -1.7686
S 0.3002 -0.5399 -2.2297
C -0.3869 0.9304 -1.4947
O -0.3072 0.9111 -0.0513
C -1.2094 0.1584 0.5652
O -2.1745 -0.3581 0.0718
C -0.8747 -0.0126 2.0470
O -1.9048 -0.6783 2.7023
C 0.4120 -0.7379 2.1363
N 1.4275 -1.2883 2.1745
H 2.5790 -1.1335 -2.1935
H 2.1424 -0.3134 -0.6881
H 2.4092 0.6298 -2.1843
H 0.1738 1.8145 -1.7801
H -1.4249 1.0063 -1.8057
H -0.7282 0.9747 2.4879
H -2.4600 -1.0634 2.0109

17
CSCOC(=O)[C@@H](O)C#N conformer 2, 1.14 kcal/mol
C -1.7845 1.0049 -2.1037
S -1.3344 -0.7139 -2.4071
C 0.1863 -0.7616 -1.4992
O -0.0972 -0.6599 -0.0788
C 0.9671 -0.6476 0.7063
O 2.1125 -0.7821 0.3635
C 0.5882 -0.4238 2.1713
O 1.7055 -0.5755 2.9861
C -0.0098 0.9237 2.2927
N -0.4796 1.9773 2.3627
H -1.0290 1.6751 -2.5073
H -1.9204 1.1826 -1.0405
H -2.7259 1.1763 -2.6186
H 0.6800 -1.7093 -1.6985
H 0.8464 0.0594 -1.7704
H -0.1774 -1.1519 2.4447
H 2.4722 -0.5739 2.3970

17
CSCOC(=O)[C@@H](O)C#N conformer 3, 1.97 kcal/mol
C -0.2716 -0.4456 3.0922
S 0.6344 -1.6804 2.1440
C 1.1798 -0.6585 0.8039
O 0.0521 -0.3122 -0.0443
C 0.3559 0.4555 -1.0792
O 1.4431 0.8984 -1.3440
C -0.8613 0.7440 -1.9600
O -0.5575 1.7433 -2.8798
C -1.2748 -0.5121 -2.6221
N -1.5918 -1.4952 -3.1399
H -0.6249 -0.9403 3.9930
H -1.1257 -0.0799 2.5296
H 0.3816 0.3781 3.3715
H 1.9024 -1.2196 0.2166
H 1.6346 0.2636 1.1583
H -1.6834 1.0692 -1.3213
H 0.4072 1.7918 -2.9186

17
CSCOC(=O)[C@@H](O)C#N conformer 4, 3.58 kcal/mol
C 0.6592 -2.1019 1.8220
S 1.1809 -2.4363 0.1295
C 1.4066 -0.7689 -0.4275
O 0.1165 -0.1302 -0.5917
C 0.1684 1.1416 -1.0003
O 1.1661 1.7593 -1.2427
C -1.2495 1.7115 -1.0935
O -2.1668 0.8079 -1.6400
C -1.6455 2.1552 0.2613
N -1.9423 2.4629 1.3353
H -0.2650 -1.5311 1.8357
H 1.4388 -1.5724 2.3645
H 0.4891 -3.0662 2.2935
H 1.9896 -0.1826 0.2794
H 1.9159 -0.7909 -1.3876
H -1.2065 2.5784 -1.7472
H -2.0557 -0.0363 -1.1908

CSCOC(=O)[C@@H](O)C1CC1

1: C1-S2-C3-O4 70°; S2-C3-O4-C5 -176°; C3-O4-C5-O6 -2°; O4-C5-C7-O8 175°; C5-C7-O8-H18 3°; hydrogen bond O8-H···O6 2.04 Å, 0.00
2: C1-S2-C3-O4 70°; S2-C3-O4-C5 -173°; C3-O4-C5-O6 -2°; O4-C5-C7-O8 177°; C5-C7-O8-H18 2°; hydrogen bond O8-H···O6 2.04 Å, 0.00
3: C1-S2-C3-O4 -71°; S2-C3-O4-C5 176°; C3-O4-C5-O6 -1°; O4-C5-C7-O8 173°; C5-C7-O8-H18 6°; hydrogen bond O8-H···O6 2.04 Å, 0.10
4: C1-S2-C3-O4 -69°; S2-C3-O4-C5 -170°; C3-O4-C5-O6 -1°; O4-C5-C7-O8 159°; C5-C7-O8-H18 29°; hydrogen bond O8-H···O6 2.15 Å, 1.97